Electron affinities of radicals (computed, isolated molecules, 298.15 K, ±0.019 eV)

radical: anion; electron affinity (eV)
CC1C[CH]C(=O)N1: CC1C[CH-]C(=O)N1; 1.418
CC1CCC(=O)[N]1: CC1CCC(=O)[N-]1; 2.630